**Conformers, calculated (isolated molecules, atoms numbered as in the SMILES, hydrogens last, ±0.4 kJ/mol)**

**CC(=O)[C@@H](C=O)/C=C/CC#N**

conformer: shape, energy above the lowest (kJ/mol)
1: C1-C2-C4-C5 139°; C2-C4-C5-O6 -126°; C2-C4-C7-C8 -37°; C7-C8-C9-C10 -2°, 0.0
2: C1-C2-C4-C5 -105°; C2-C4-C5-O6 122°; C2-C4-C7-C8 105°; C7-C8-C9-C10 118°, 2.3
3: C1-C2-C4-C5 76°; C2-C4-C5-O6 -1°; C2-C4-C7-C8 136°; C7-C8-C9-C10 -123°, 2.7
4: C1-C2-C4-C5 77°; C2-C4-C5-O6 0°; C2-C4-C7-C8 144°; C7-C8-C9-C10 125°, 3.5
5: C1-C2-C4-C5 145°; C2-C4-C5-O6 -136°; C2-C4-C7-C8 -23°; C7-C8-C9-C10 -118°, 3.7

**CN(c1nc(Br)c(Br)o1)[C@@H]1CCc2ccnnc21**

1: C1-N2-C3-N4 -160°; C1-N2-C10-C11 -151°, 0.0
2: C1-N2-C3-N4 -160°; C1-N2-C10-C11 -147°, 3.0
3: C1-N2-C3-N4 170°; C1-N2-C10-C11 75°, 4.6
4: C1-N2-C3-N4 15°; C1-N2-C10-C11 -148°, 5.8
5: C1-N2-C3-N4 16°; C1-N2-C10-C11 -140°, 7.2

**OCCSc1[nH]nnc1N/C=C(/S)C1CCCCC1**

1: H20-O1-C2-C3 179°; O1-C2-C3-S4 -66°; C2-C3-S4-C5 94°; C3-S4-C5-N6 -64°; N8-C9-N10-C11 9°; C12 on C14 axial; hydrogen bond N6-H···O1 2.07 Å, 0.0
2: H20-O1-C2-C3 -51°; O1-C2-C3-S4 62°; C2-C3-S4-C5 65°; C3-S4-C5-N6 -115°; N8-C9-N10-C11 -161°; C12 on C14 axial, 5.5
3: H20-O1-C2-C3 45°; O1-C2-C3-S4 -59°; C2-C3-S4-C5 -66°; C3-S4-C5-N6 96°; N8-C9-N10-C11 -8°; C12 on C14 axial, 6.0
4: H20-O1-C2-C3 -68°; O1-C2-C3-S4 -62°; C2-C3-S4-C5 97°; C3-S4-C5-N6 98°; N8-C9-N10-C11 -10°; hydrogen bond N10-H···O1 2.10 Å, 13.9
5: H20-O1-C2-C3 -65°; O1-C2-C3-S4 -62°; C2-C3-S4-C5 177°; C3-S4-C5-N6 94°; N8-C9-N10-C11 9°; C12 on C14 axial, 15.2

**ON[C@@]1(OCC#Cc2ccnnc2)CCCC[C@@H](F)O1**

1: H21-O1-N2-C3 116°; O1-N2-C3-O4 -74°; N2-C3-O4-C5 -58°; C3-O4-C5-C6 -99°, 0.0
2: H21-O1-N2-C3 108°; O1-N2-C3-O4 64°; N2-C3-O4-C5 -76°; C3-O4-C5-C6 -107°, 4.2
3: H21-O1-N2-C3 107°; O1-N2-C3-O4 63°; N2-C3-O4-C5 -68°; C3-O4-C5-C6 -156°, 4.3
4: H21-O1-N2-C3 -126°; O1-N2-C3-O4 -49°; N2-C3-O4-C5 -52°; C3-O4-C5-C6 -167°, 8.9
5: H21-O1-N2-C3 126°; O1-N2-C3-O4 -177°; N2-C3-O4-C5 -66°; C3-O4-C5-C6 87°, 13.2